Geometry and vibrations (computed, isolated molecules, Å, at the energy minimum):

F[C@@H]1CC[C@@H](C(F)(F)F)NC1, C6H9F4N

20
F[C@@H]1CC[C@@H](C(F)(F)F)NC1
H 1.9123 -0.4900 -0.9814
H -1.5123 0.9752 0.3814
C 0.9162 -0.3532 -1.4261
H -0.3323 1.3091 -1.9529
H 0.2388 2.6951 0.0077
H 0.0115 -2.0581 -0.7743
H 0.7704 -0.8508 1.2190
F -1.1968 -1.2451 2.7265
C -0.5140 0.8211 0.7920
N -0.1327 -1.0602 -0.7014
C -0.1786 -0.6614 0.6941
F 1.6104 1.8007 -2.0827
C 0.5967 1.1263 -1.4113
H 0.9458 -0.7168 -2.4510
H -0.5253 1.1305 1.8357
C 0.5070 1.6397 0.0068
F -2.4515 -1.2953 0.9778
F -0.9505 -2.8115 1.2636
C -1.2105 -1.5028 1.4134
H 1.4954 1.5475 0.4633

Harmonic vibrations (cm^-1): 72, 82, 161, 212, 233, 276, 324, 330, 399, 460, 475, 484, 547, 576, 580, 716, 796, 827, 866, 923, 956, 1002, 1016, 1075, 1099, 1131, 1154, 1166, 1188, 1201, 1235, 1253, 1293, 1311, 1324, 1351, 1355, 1388, 1412, 1417, 1442, 1493, 1502, 1512, 1520, 2959, 2967, 3044, 3064, 3073, 3108, 3112, 3121, 3545
Zero-point energy: 98.8 kcal/mol
Entropy at 298.15 K (vibrations below 60 cm^-1 counted as 60): 404.9 J/(mol K)
Rotational constants (GHz): 2.540, 0.602, 0.546

F[C@@H]1CC[C@@H](/C=C/[C@@H]2CCCc3cnccc3CC2)C1, C18H24FN

44
F[C@@H]1CC[C@@H](/C=C/[C@@H]2CCCc3cnccc3CC2)C1
C -3.5102 3.7318 0.5588
H 2.4044 -5.1415 2.0987
H 3.6265 -1.9801 0.4200
H 1.9489 0.2666 1.1893
H 4.5056 -3.5004 2.8522
C 1.4588 -3.1882 1.7518
C -2.3527 1.4155 -2.7937
H -4.7907 1.9212 -1.7985
C 2.0733 -1.7992 1.9021
C -2.6840 2.2588 -1.5911
H -1.3483 0.4127 0.0009
C 0.3225 -0.7912 0.4014
C -1.7171 2.9124 -0.8204
H 4.3297 -4.0668 1.1997
H -1.5987 1.9127 -3.4079
H -3.8618 4.3106 1.4031
H -2.6182 -0.4869 -1.8256
H -0.2424 -1.2348 -1.9294
C -0.3388 0.2926 -0.4090
H -3.2516 1.3490 -3.4088
C -4.0190 2.4069 -1.2106
H -0.1851 -1.7510 0.3624
H 0.3946 1.9258 0.7702
N -4.4470 3.1136 -0.1643
C -2.1555 3.6617 0.2685
H 1.3625 -3.4361 0.6907
H 1.4182 1.5166 -0.5986
H -1.9086 -0.5715 -3.4242
F 2.3683 -4.0353 3.7629
C 0.3783 1.6333 -0.2823
C -1.8866 -0.0126 -2.4860
H 4.2141 -1.3044 1.9328
H 0.4874 -3.3085 2.2276
H -1.4421 4.1897 0.8883
C -0.2502 2.7686 -1.0981
H 0.2590 3.7005 -0.8488
C 3.5412 -2.0461 1.5061
C 2.5057 -4.0926 2.3698
C -0.4933 -0.1736 -1.8767
H 0.2477 0.3347 -2.5013
C 3.8525 -3.4796 1.9823
H -0.0852 2.5923 -2.1605
H 2.0529 -1.5399 2.9658
C 1.4350 -0.6874 1.1302

Harmonic vibrations (cm^-1): 24, 29, 54, 56, 78, 100, 117, 149, 164, 178, 184, 225, 292, 323, 341, 368, 383, 400, 406, 418, 434, 447, 479, 504, 520, 562, 610, 623, 707, 740, 746, 766, 782, 800, 821, 839, 847, 854, 857, 879, 885, 901, 930, 949, 957, 971, 992, 998, 1000, 1007, 1014, 1031, 1034, 1067, 1074, 1081, 1094, 1114, 1123, 1144, 1163, 1184, 1204, 1214, 1218, 1226, 1239, 1248, 1252, 1266, 1278, 1282, 1297, 1299, 1314, 1317, 1332, 1340, 1346, 1348, 1353, 1356, 1366, 1377, 1386, 1388, 1393, 1402, 1414, 1445, 1478, 1482, 1486, 1490, 1492, 1495, 1510, 1516, 1529, 1613, 1641, 1716, 3002, 3018, 3019, 3020, 3025, 3034, 3036, 3047, 3054, 3063, 3068, 3072, 3072, 3079, 3098, 3103, 3103, 3117, 3127, 3130, 3146, 3147, 3167, 3184
Zero-point energy: 243.2 kcal/mol
Entropy at 298.15 K (vibrations below 60 cm^-1 counted as 60): 571.4 J/(mol K)
Rotational constants (GHz): 0.772, 0.125, 0.121

F[C@@H]1CC[C@@H](/C=C\[C@@H]2CCCc3cnccc3CC2)C1, C18H24FN

44
F[C@@H]1CC[C@@H](/C=C\[C@@H]2CCCc3cnccc3CC2)C1
H -2.2555 0.8187 5.4977
C 0.8543 -0.5046 2.3510
C 0.0788 0.8648 -4.6542
H 1.4173 0.8285 4.5276
C 1.1083 -0.6740 1.0500
H 2.3606 1.0689 -0.7012
C -0.4191 1.9160 4.9530
C 0.3132 -2.1345 -2.2987
H -1.9537 -0.5585 3.2410
C 0.0780 -1.1926 -3.4516
H 0.1770 -3.1521 -2.6683
H -0.8588 0.7926 -6.5826
H 1.2144 2.2370 3.5010
H -1.6522 -2.2305 -1.4499
C -1.6636 1.0910 4.6261
C -0.6554 -1.9186 -1.1296
C -0.5952 -1.7163 -4.5644
C 0.4317 0.1626 -3.4962
H -0.1293 1.7746 5.9929
H 1.3343 -1.1794 3.0554
H -0.3691 -2.5803 -0.3090
H -0.8737 -2.7649 -4.5480
H 0.5413 1.8498 -2.2241
H -1.4826 -0.4545 0.1834
H 0.2708 1.1224 0.2883
C -0.7499 -0.4844 -0.6265
H 1.3419 -2.0806 -1.9533
H -1.1468 0.1533 -1.4201
H -0.6563 2.9695 4.8195
N -0.9324 -1.0501 -5.6638
C -1.1613 -0.0888 3.8206
C 1.1715 0.9845 -2.4536
F -2.5048 1.8520 3.8038
C 0.5495 0.1346 -0.0888
C -0.0390 0.5186 2.9702
C 0.6788 1.4240 3.9869
H 2.0467 1.3953 -2.9633
H 0.3323 1.9140 -4.7391
H 1.7728 -1.4869 0.7711
C -0.5885 0.2411 -5.6914
H -0.7409 -0.8337 4.5026
H 2.2114 -0.5392 -1.3258
H -0.5010 1.1400 2.2021
C 1.6441 0.3708 -1.1405

Harmonic vibrations (cm^-1): 7, 19, 25, 55, 66, 79, 120, 125, 143, 208, 248, 260, 273, 299, 330, 343, 385, 394, 409, 425, 459, 472, 501, 552, 563, 588, 594, 637, 650, 726, 737, 745, 762, 774, 798, 808, 840, 844, 852, 882, 894, 906, 932, 946, 956, 974, 985, 994, 997, 1004, 1016, 1018, 1059, 1080, 1082, 1090, 1096, 1098, 1133, 1146, 1162, 1182, 1201, 1202, 1210, 1220, 1227, 1237, 1253, 1264, 1274, 1288, 1295, 1302, 1312, 1319, 1329, 1335, 1342, 1348, 1359, 1369, 1375, 1385, 1387, 1396, 1404, 1410, 1444, 1451, 1474, 1475, 1481, 1487, 1493, 1498, 1508, 1525, 1534, 1603, 1637, 1706, 3013, 3022, 3028, 3034, 3035, 3041, 3043, 3055, 3057, 3065, 3071, 3073, 3076, 3095, 3099, 3106, 3114, 3117, 3127, 3132, 3138, 3144, 3165, 3184
Zero-point energy: 243.2 kcal/mol
Entropy at 298.15 K (vibrations below 60 cm^-1 counted as 60): 572.4 J/(mol K)
Rotational constants (GHz): 0.832, 0.130, 0.129

F[C@@H]1CC[C@H](/C=C/[C@H]2CCCc3cnccc3CC2)C1, C18H24FN

44
F[C@@H]1CC[C@H](/C=C/[C@H]2CCCc3cnccc3CC2)C1
C -0.7540 1.5445 -1.5036
H -1.8558 -1.0565 -1.2153
H 2.4405 1.4745 -3.3858
H -0.3649 3.5136 -2.2749
N 3.4760 3.2718 0.5892
H -2.4315 -0.6273 2.9079
H 2.2572 4.6534 1.5042
H 0.3594 4.3502 -0.0573
F -1.6529 -2.2949 4.4591
C 0.1884 2.5868 -2.1177
H -0.4626 -3.1759 2.2503
H -1.2398 1.9769 -0.6261
C 2.8144 1.1145 -2.4247
H -0.3434 -0.7866 1.4252
C -2.3819 -3.9032 2.8930
H -1.2719 -4.1219 1.0026
C -0.0696 0.2408 -1.0806
H 0.3614 -0.0544 -3.1979
H -1.5440 1.3150 -2.2245
C 2.5640 2.1398 -1.3505
H 2.6810 -0.9641 -2.8781
H -3.9019 -1.3775 2.3067
C -2.8552 -1.5625 2.5444
C 1.3659 2.8508 -1.2264
H 4.5121 1.8727 -0.4964
H 0.6321 0.4697 -0.2735
H -1.9569 -4.6511 3.5588
C -2.0934 -2.1082 1.3055
C 2.2375 -0.2798 -2.1516
C 1.2653 3.7718 -0.1864
H 0.4985 -1.4951 -2.2209
C 2.3273 3.9453 0.6888
C -1.1095 -1.1391 0.7371
H -2.8186 -2.3645 0.5295
C 3.5689 2.4034 -0.4177
H -3.6033 -2.7023 4.2780
H 3.8952 1.0120 -2.5369
C 0.7178 -0.4259 -2.2319
C -2.7326 -2.6261 3.6297
H -3.2916 -4.3120 2.4468
H 2.5721 -0.6138 -1.1654
H 0.5254 2.2464 -3.0962
C -1.4324 -3.4067 1.8069
C -1.0926 -0.7045 -0.5234

Harmonic vibrations (cm^-1): 13, 19, 33, 50, 83, 106, 121, 160, 165, 205, 212, 239, 286, 319, 326, 353, 378, 391, 405, 415, 434, 468, 486, 504, 518, 535, 608, 610, 628, 733, 750, 764, 790, 814, 831, 844, 848, 856, 862, 879, 883, 905, 938, 950, 972, 975, 983, 992, 996, 997, 1023, 1030, 1052, 1064, 1074, 1100, 1104, 1110, 1120, 1133, 1158, 1178, 1185, 1206, 1215, 1226, 1229, 1239, 1258, 1265, 1278, 1279, 1295, 1299, 1306, 1314, 1326, 1342, 1344, 1349, 1351, 1356, 1361, 1375, 1382, 1385, 1390, 1395, 1415, 1445, 1476, 1484, 1485, 1488, 1491, 1494, 1502, 1515, 1529, 1612, 1641, 1719, 3015, 3020, 3021, 3033, 3034, 3038, 3045, 3055, 3057, 3065, 3066, 3068, 3071, 3078, 3098, 3104, 3110, 3114, 3115, 3119, 3123, 3145, 3167, 3184
Zero-point energy: 243.0 kcal/mol
Entropy at 298.15 K (vibrations below 60 cm^-1 counted as 60): 568.5 J/(mol K)
Rotational constants (GHz): 0.576, 0.145, 0.135

F[C@H]1CC[C@@H](CCn2cccc2)CC1, C12H18FN

32
F[C@H]1CC[C@@H](CCn2cccc2)CC1
H 0.7509 2.7585 0.3482
C -2.3738 2.6952 1.4315
C 0.1613 -0.7135 0.0615
C 0.5486 0.6854 2.1740
C -0.2213 2.6255 0.7901
H -0.7734 -3.1131 -2.2736
H 0.7274 -1.7530 -3.7006
H 1.0341 -1.3821 1.9127
H 2.2385 -1.1370 -0.2796
H -2.0974 1.0393 2.9048
H 2.3607 -0.2576 -2.5894
H 1.8683 0.5802 -0.2964
C -1.4115 3.2778 0.5663
C -1.7322 1.7116 2.1480
H -1.2257 -1.4120 -2.2736
N -0.4203 1.6810 1.7603
H -0.5659 0.0470 -0.2490
C -0.4647 -2.1224 -1.9395
H -3.4082 2.9733 1.5320
H 0.7157 0.3578 -2.4659
H -1.3093 -2.2923 0.0351
C 1.3896 -0.4332 -2.1261
H 1.5296 1.0433 1.8660
H 0.5507 0.6300 3.2629
C 1.4994 -0.3992 -0.6052
C -0.3419 -2.0726 -0.4206
H 0.3526 -2.8496 -0.0896
C 0.2538 -0.6897 1.5827
H -1.5664 4.0847 -0.1281
C 0.8392 -1.7557 -2.6157
H -0.6881 -1.0528 2.0017
F 1.7798 -2.7548 -2.3250

Harmonic vibrations (cm^-1): 29, 45, 54, 86, 156, 162, 205, 248, 295, 356, 374, 388, 419, 464, 498, 517, 624, 634, 666, 692, 699, 733, 783, 785, 833, 842, 880, 887, 892, 920, 934, 945, 976, 992, 1008, 1028, 1059, 1083, 1084, 1093, 1107, 1117, 1128, 1148, 1179, 1199, 1218, 1245, 1284, 1302, 1306, 1319, 1332, 1347, 1370, 1381, 1385, 1398, 1401, 1403, 1406, 1420, 1429, 1449, 1474, 1482, 1486, 1489, 1501, 1504, 1545, 1553, 3000, 3021, 3028, 3032, 3033, 3036, 3058, 3066, 3069, 3076, 3081, 3091, 3094, 3114, 3243, 3251, 3261, 3271
Zero-point energy: 178.0 kcal/mol
Entropy at 298.15 K (vibrations below 60 cm^-1 counted as 60): 470.2 J/(mol K)
Rotational constants (GHz): 1.441, 0.353, 0.340

F[C@@H]1CC[C@@H](COC[C@]23CCC[C@H]2C3)C1, C13H21FO

36
F[C@@H]1CC[C@@H](COC[C@]23CCC[C@H]2C3)C1
H -1.3024 0.0486 1.9048
C 2.9908 1.6416 0.9717
C 2.3218 0.2614 0.8896
H 4.0710 1.5414 0.8712
C 3.1995 0.3438 -1.5168
C 1.0759 -1.0201 -0.9958
F -4.8506 -1.3012 0.8722
H -3.0228 0.4301 1.9647
H 2.9364 -0.5253 1.3303
O -0.1671 -0.9428 -0.3234
H 1.3641 0.2627 1.4147
H -2.8289 1.0075 -0.2649
H -3.0533 -1.9178 2.5956
H -3.8405 -0.8289 -1.3629
H -2.3533 -1.7707 -1.1947
H -1.7605 -2.2847 1.4361
C -3.6309 -1.8892 0.5055
H 0.9159 -0.9685 -2.0811
C 2.1402 1.3831 -1.2703
H 3.1036 3.2128 -0.5596
H 4.1877 0.4855 -1.1022
C -0.9071 0.2211 -0.6393
C -2.2730 -0.1845 1.4692
C -2.6365 -1.6626 1.6235
H -0.9588 0.3386 -1.7305
H 3.1821 -0.1445 -2.4812
H 1.4840 2.9146 0.0629
C -2.2986 0.0778 -0.0561
H 2.8049 2.1369 1.9226
H 1.4681 -2.0099 -0.7580
H -3.8443 -2.9355 0.2938
H 1.4728 1.6196 -2.0877
H -0.4146 1.1100 -0.2306
C 2.0573 0.0396 -0.5861
C 2.4230 2.4324 -0.2185
C -3.0558 -1.1228 -0.6688

Harmonic vibrations (cm^-1): 23, 37, 47, 76, 108, 148, 182, 196, 234, 252, 320, 345, 350, 387, 405, 412, 476, 557, 610, 626, 669, 719, 736, 812, 820, 824, 854, 860, 886, 895, 910, 922, 940, 954, 972, 985, 989, 993, 999, 1039, 1042, 1048, 1080, 1080, 1089, 1105, 1126, 1144, 1158, 1183, 1190, 1208, 1224, 1231, 1257, 1268, 1278, 1285, 1298, 1322, 1326, 1333, 1335, 1349, 1351, 1368, 1370, 1384, 1386, 1394, 1416, 1433, 1470, 1480, 1492, 1496, 1499, 1500, 1500, 1519, 1527, 2971, 2978, 3025, 3035, 3039, 3060, 3060, 3062, 3063, 3070, 3076, 3082, 3085, 3098, 3110, 3113, 3121, 3126, 3132, 3169, 3218
Zero-point energy: 202.7 kcal/mol
Entropy at 298.15 K (vibrations below 60 cm^-1 counted as 60): 497.4 J/(mol K)
Rotational constants (GHz): 1.542, 0.266, 0.257